## Bond dissociation enthalpy by substituent (computed, gas phase, 298.15 K, ±2 kJ/mol)

substituent,molecule,product,bond dissociation enthalpy (kJ/mol)
methylsulfonyl,CC(C)(C)CC#CCS(C)(=O)=O,CC(C)(C)CC#C[CH]S(C)(=O)=O + [H],376.7
acetyl,CC(=O)CC#CCC(C)(C)C,CC(=O)[CH]C#CCC(C)(C)C + [H],344.6
fluoro,CC(C)(C)CC#CCF,CC(C)(C)CC#C[CH]F + [H],370.7
bromo,CC(C)(C)CC#CCBr,CC(C)(C)CC#C[CH]Br + [H],368.3
isopropyl,CC(C)CC#CCC(C)(C)C,CC(C)[CH]C#CCC(C)(C)C + [H],373.3